## Bond dissociation enthalpies (calculated, gas phase, 298.15 K, some bonds left out, ±0.5 kcal/mol)

### C=COC(=O)CN(C)C

bond: radicals formed | bond dissociation enthalpy (kcal/mol)
C-H: [CH]=COC(=O)CN(C)C + [H] | 114.1
C-H: C=[C]OC(=O)CN(C)C + [H] | 112.8
C-H: [CH2]N(C)CC(=O)OC=C + [H] | 94.3
C-C: C=CO[C]=O + [CH2]N(C)C | 83.9
C-N: C=COC(=O)C[N]C + [CH3] | 80.4
C-H: C=COC(=O)[CH]N(C)C + [H] | 79.9
C-N: [CH2]C(=O)OC=C + C[N]C | 74.1
C-O: C=C[O] + CN(C)C[C]=O | 74.0

### C=CCCC(C=O)c1ccc(N)cc1

C-H: C=CCCC(C=O)c1c[c]c(N)cc1 + [H] | 113.2
C-H: C=CCCC(C=O)c1[c]cc(N)cc1 + [H] | 112.8
C-H: [CH]=CCCC(C=O)c1ccc(N)cc1 + [H] | 111.2
C-H: C=[C]CCC(C=O)c1ccc(N)cc1 + [H] | 107.6
C-N: C=CCCC(C=O)c1cc[c]cc1 + [NH2] | 104.5
C-C: [CH]=C + [CH2]CC(C=O)c1ccc(N)cc1 | 101.2
C-H: C=CC[CH]C(C=O)c1ccc(N)cc1 + [H] | 99.6
C-C: C=CCC[CH]C=O + Nc1cc[c]cc1 | 94.8
N-H: C=CCCC(C=O)c1ccc([NH])cc1 + [H] | 91.1
C-H: C=CCCC([C]=O)c1ccc(N)cc1 + [H] | 89.8
C-H: C=C[CH]CC(C=O)c1ccc(N)cc1 + [H] | 87.0
C-H: C=CCC[C](C=O)c1ccc(N)cc1 + [H] | 81.0
C-C: [CH2]C=C + [CH2]C(C=O)c1ccc(N)cc1 | 76.3
C-C: C=CCC[CH]c1ccc(N)cc1 + [CH]=O | 72.1
C-C: [CH2]CC=C + Nc1ccc([CH]C=O)cc1 | 70.7

### C=CC(Cl)N=C=O

C-H: [CH]=CC(Cl)N=C=O + [H] | 112.5
C-H: C=[C]C(Cl)N=C=O + [H] | 110.3
C-C: [CH]=C + O=C=N[CH]Cl | 93.2
C-H: C=C[C](Cl)N=C=O + [H] | 79.1
C-N: C=C[CH]Cl + [N]=C=O | 74.5
C-Cl: C=C[CH]N=C=O + [Cl] | 63.8

### C=CC=C(B(O)O)C1CC1

B-O: C=CC=C([B]O)C1CC1 + [OH] | 149.7
C-C: [CH]=C + [CH]=C(B(O)O)C1CC1 | 114.5
O-H: C=CC=C(B([O])O)C1CC1 + [H] | 114.2
C-B: C=CC=[C]C1CC1 + O[B]O | 111.9
C-H: [CH]=CC=C(B(O)O)C1CC1 + [H] | 111.8
C-H: C=CC=C(B(O)O)C1[CH]C1 + [H] | 108.9
C-C: C=CC=[C]B(O)O + [CH]1CC1 | 104.0
C-H: C=C[C]=C(B(O)O)C1CC1 + [H] | 99.3
C-H: C=[C]C=C(B(O)O)C1CC1 + [H] | 96.2
C-H: C=CC=C(B(O)O)[C]1CC1 + [H] | 89.2

### CN(C)c1ccc([N+](=O)[O-])[nH]1

C-H: CN(C)c1c[c]c([N+](=O)[O-])[nH]1 + [H] | 121.3
C-H: CN(C)c1[c]cc([N+](=O)[O-])[nH]1 + [H] | 119.9
C-N: C[N]C + O=[N+]([O-])c1cc[c][nH]1 | 103.6
C-H: [CH2]N(C)c1ccc([N+](=O)[O-])[nH]1 + [H] | 91.0
C-N: CN(C)c1cc[c][nH]1 + O=[N+][O-] | 83.0
N-H: CN(C)C1=CC=C([N+](=O)[O-])[N]1 + [H] | 78.6
C-N: [CH3] + C[N]c1ccc([N+](=O)[O-])[nH]1 | 63.3

### CSc1snnc1Br

C-H: [CH2]Sc1snnc1Br + [H] | 96.3
C-S: C[S] + Brc1[c]snn1 | 92.5
C-Br: CSc1[c]nns1 + [Br] | 82.3
C-S: [CH3] + [S]c1snnc1Br | 66.9